## Tautomeric equilibria (computed, gas phase, 298.15 K, from a machine-learned potential, ±1.5 kJ/mol)

{"tautomer_a": "NC(CCO)=C1CO1", "tautomer_b": "N=C(CCO)C1CO1", "delta_h_a_to_b_kj_per_mol": -69, "delta_g_a_to_b_kj_per_mol": -66}
{"tautomer_a": "NC(=CCO)C1CO1", "tautomer_b": "N=C(CCO)C1CO1", "delta_h_a_to_b_kj_per_mol": -18, "delta_g_a_to_b_kj_per_mol": -17}
{"tautomer_a": "NC(=CCl)C(=O)O", "tautomer_b": "N=C(CCl)C(=O)O", "delta_h_a_to_b_kj_per_mol": 6, "delta_g_a_to_b_kj_per_mol": 7}
{"tautomer_a": "NC(=CC1CCC1)CF", "tautomer_b": "N=C(CF)CC1CCC1", "delta_h_a_to_b_kj_per_mol": -6, "delta_g_a_to_b_kj_per_mol": -6}
{"tautomer_a": "NC(=CF)CC1CCC1", "tautomer_b": "N=C(CF)CC1CCC1", "delta_h_a_to_b_kj_per_mol": -8, "delta_g_a_to_b_kj_per_mol": -8}